## Tautomeric equilibria, computed (isolated molecules, 298.15 K, machine-learned potential, ±0.7 kcal/mol)

tautomer A: tautomer B; ΔH (A to B) (kcal/mol); ΔG (A to B) (kcal/mol); B at equilibrium (%)
N#CCN=c1[nH]cc2ccccc2c1C(=N)O: N#CCNc1ncc2ccccc2c1C(N)=O; -30.6; -30.7; >99
N#CCN=C1N=Cc2ccccc2C1C(=N)O: N#CCNc1ncc2ccccc2c1C(N)=O; -30.4; -30.1; >99
N#CCN=c1[nH]cc2ccccc2c1C(N)=O: N#CCNc1ncc2ccccc2c1C(N)=O; -20.1; -19.9; >99
CC(=O)N=C1Cc2cccc(C(N)=O)c2N1: CC(=O)Nc1cc2cccc(C(N)=O)c2[nH]1; -5.8; -6.1; >99
CS(=O)(=O)c1ccc(C(=N)O)cn1: CS(=O)(=O)c1ccc(C(N)=O)cn1; -11.8; -12.0; >99